# Computed electron affinities of radicals (isolated molecules, 298.15 K, machine-learned potential, ±2 kJ/mol)

| radical | anion | electron affinity (kJ/mol) |
| --- | --- | --- |
| N#C[CH]Nc1cccc(Br)c1 | N#C[CH-]Nc1cccc(Br)c1 | 158 |
| N#CC[N]c1cccc(Br)c1 | N#CC[N-]c1cccc(Br)c1 | 252 |
| N#C[CH]Nc1cccc(C(=O)O)c1 | N#C[CH-]Nc1cccc(C(=O)O)c1 | 157 |
| N#CC[N]c1cccc(C(=O)O)c1 | N#CC[N-]c1cccc(C(=O)O)c1 | 247 |
| N#CCNc1cccc(C([O])=O)c1 | N#CCNc1cccc(C(=O)[O-])c1 | 367 |
| N#C[CH]Nc1cccc(C(F)(F)F)c1 | N#C[CH-]Nc1cccc(C(F)(F)F)c1 | 166 |
| N#CC[N]c1cccc(C(F)(F)F)c1 | N#CC[N-]c1cccc(C(F)(F)F)c1 | 259 |